Deprotonation enthalpies (calculated, isolated molecules, 298.15 K, from a machine-learned potential, ±0.5 kcal/mol)

CC(=O)OCC(=O)N(C)CBr

ion formed	atom	deprotonation enthalpy (kcal/mol)
[CH2-]C(=O)OCC(=O)N(C)CBr	C	358.5

CC(=O)OCC(=O)N(C)CC#N

ion formed	atom	deprotonation enthalpy (kcal/mol)
CC(=O)OCC(=O)N(C)[CH-]C#N	C	351.3
[CH2-]C(=O)OCC(=O)N(C)CC#N	C	356.7
CC(=O)O[CH-]C(=O)N(C)CC#N	C	358.3